Geometry, calculated (gas phase, Å, at the energy minimum):

N[C@@H](S)Cc1ccc(F)cc1, C8H10FNS:

21
N[C@@H](S)Cc1ccc(F)cc1 C8H10FNS
N -2.2912 0.5835 0.7379
C -2.0984 -0.0106 -0.5601
S -1.6254 1.1666 -1.9093
C -1.0396 -1.1149 -0.4949
C 0.3184 -0.6332 -0.0617
C 1.2655 -0.2220 -1.0004
C 2.5094 0.2561 -0.6063
C 2.7953 0.3129 0.7450
F 3.9967 0.7709 1.1359
C 1.8896 -0.0919 1.7076
C 0.6502 -0.5663 1.2925
H -3.0363 1.2657 0.7087
H -1.4521 1.0746 1.0232
H -3.0379 -0.4606 -0.8727
H -2.8289 1.7444 -1.9911
H -0.9718 -1.5894 -1.4732
H -1.4082 -1.8543 0.2163
H 1.0300 -0.2764 -2.0549
H 3.2478 0.5769 -1.3256
H 2.1572 -0.0395 2.7523
H -0.0703 -0.8925 2.0306

Rotational constants (GHz): 1.937, 0.528, 0.474

C[C@@]12CCC[C@@H](S(C)(=O)=O)[C@@H]1CC[C@@H](C(N)=O)[C@@H]2C(F)F, C14H23F2NO3S:

44
C[C@@]12CCC[C@@H](S(C)(=O)=O)[C@@H]1CC[C@@H](C(N)=O)[C@@H]2C(F)F C14H23F2NO3S
C -1.3193 -1.5849 0.1796
C -0.5767 -0.3346 -0.3101
C -1.5200 0.8800 -0.3379
C -2.0064 1.2795 1.0520
C -0.8386 1.6058 1.9734
C 0.2046 0.4871 2.0295
S -0.2295 -0.7785 3.2400
C 0.3392 -0.0590 4.7543
O 0.5721 -1.9416 2.9817
O -1.6570 -0.9078 3.3566
C 0.6147 -0.0568 0.6438
C 1.6289 0.9356 0.0658
C 2.1301 0.5105 -1.2982
C 0.9631 0.3743 -2.2760
C 1.5763 0.1344 -3.6510
N 1.6955 -1.1530 -4.0836
O 2.0583 1.0671 -4.2646
C -0.0343 -0.6587 -1.7390
C -1.1952 -0.8994 -2.7088
F -1.0040 -2.0698 -3.4003
F -1.2843 0.0869 -3.6382
H -1.7681 -1.4451 1.1580
H -0.6303 -2.4270 0.2527
H -2.1266 -1.8699 -0.4948
H -1.0133 1.7331 -0.7963
H -2.3860 0.6651 -0.9674
H -2.6496 2.1564 0.9711
H -2.6071 0.4848 1.4914
H -0.3344 2.5042 1.6096
H -1.2011 1.8358 2.9762
H 1.1218 0.8815 2.4769
H 1.4200 0.0414 4.7261
H 0.0412 -0.7579 5.5322
H -0.1488 0.8997 4.9086
H 1.1380 -1.0047 0.8017
H 1.1866 1.9322 -0.0122
H 2.4683 1.0172 0.7600
H 2.8357 1.2402 -1.6934
H 2.6523 -0.4479 -1.2238
H 0.4771 1.3460 -2.3654
H 2.0457 -1.2505 -5.0214
H 1.0450 -1.8526 -3.7764
H 0.4840 -1.6189 -1.6461
H -2.1677 -0.9806 -2.2361

Rotational constants (GHz): 0.583, 0.172, 0.162

C[C@@]12CCC[C@@H](S(C)(=O)=O)[C@H]1CC[C@@H](C(N)=O)[C@H]2C(F)F, C14H23F2NO3S:

44
C[C@@]12CCC[C@@H](S(C)(=O)=O)[C@H]1CC[C@@H](C(N)=O)[C@H]2C(F)F C14H23F2NO3S
C 0.7933 1.4262 -0.2971
C 0.9021 -0.0159 0.2075
C 1.5299 -0.0211 1.6153
C 0.6293 0.5690 2.6948
C -0.7181 -0.1379 2.7642
C -1.4235 -0.1671 1.4059
S -2.2991 1.3895 1.1109
C -3.7890 1.1355 2.0358
O -1.6087 2.4861 1.7294
O -2.6725 1.4856 -0.2725
C -0.4813 -0.7088 0.3108
C -1.1627 -0.9227 -1.0397
C -0.2709 -1.7547 -1.9496
C 1.1074 -1.1224 -2.1342
C 1.1671 0.1212 -3.0197
N 0.1043 0.3581 -3.8330
O 2.1585 0.8270 -3.0580
C 1.7498 -0.9122 -0.7461
C 3.2237 -0.5394 -0.8571
F 3.8156 -1.3183 -1.8047
F 3.8663 -0.8473 0.3106
H 1.7772 1.8277 -0.5341
H 0.3465 2.0674 0.4585
H 0.1804 1.5159 -1.1916
H 1.7796 -1.0528 1.8820
H 2.4703 0.5275 1.5995
H 1.1284 0.4741 3.6601
H 0.4699 1.6322 2.5268
H -0.5672 -1.1790 3.0637
H -1.3513 0.3229 3.5236
H -2.2639 -0.8677 1.4467
H -3.5506 0.9172 3.0730
H -4.3252 2.0792 1.9672
H -4.3665 0.3366 1.5800
H -0.2554 -1.7153 0.6959
H -2.1162 -1.4334 -0.8841
H -1.4020 0.0347 -1.4961
H -0.7487 -1.9380 -2.9139
H -0.1228 -2.7417 -1.5031
H 1.7393 -1.8363 -2.6667
H 0.1345 1.2023 -4.3762
H -0.7792 -0.0920 -3.6983
H 1.7730 -1.9085 -0.2879
H 3.4284 0.4966 -1.0986

Rotational constants (GHz): 0.490, 0.219, 0.180